Calculated geometry (isolated molecules, Å, at the energy minimum)

19
C5H7F3O2S2
O -1.076 -1.695 0.929
F 0.449 -2.778 2.134
C -0.112 -1.597 1.855
S 1.282 2.029 -0.999
S 0.890 -1.270 -2.472
C 0.719 2.650 0.597
H -0.151 1.139 -2.646
F -0.649 -1.119 2.961
H 0.351 1.836 1.215
O -0.666 0.172 -0.882
C -0.629 -2.112 -0.361
H 0.139 -2.877 -0.284
C -0.121 -0.982 -1.233
F 0.882 -0.784 1.479
C -0.263 1.361 -1.588
H -1.076 2.059 -1.413
H -1.505 -2.541 -0.841
H 1.584 3.098 1.079
H -0.049 3.410 0.468

Structure: CSCOC(=S)COC(F)(F)F

25
C10H12OS2
H 1.798 0.327 1.871
H 2.034 0.619 -1.855
H 0.878 -1.443 -1.911
H 2.864 1.138 -0.376
H -1.714 -0.360 0.018
C 0.910 1.924 -0.612
S -2.175 1.944 0.559
C -1.403 2.361 -0.999
H -3.126 -0.152 1.068
C 0.374 -2.679 1.205
C 0.887 -1.496 -0.830
H -3.274 0.177 -0.668
S 1.164 3.276 0.255
H -0.027 -3.547 1.709
C 0.374 -2.616 -0.184
C 1.409 -0.433 -0.097
C 1.913 0.813 -0.788
H -2.059 2.117 -1.830
H 0.896 -1.663 3.024
H -0.026 -3.436 -0.764
O -0.219 1.594 -1.246
H -1.169 3.423 -0.978
C -2.609 0.233 0.191
C 1.407 -0.503 1.296
C 0.893 -1.620 1.943

Structure: CSCOC(=S)Cc1ccccc1

27
C6H15BO3SSi
H -3.380 0.211 -1.845
H -2.904 1.906 -1.727
C 0.237 -1.300 -0.796
H -0.859 -1.526 1.005
O 1.282 -1.091 0.014
H -1.829 0.732 -2.497
H 2.630 -0.292 -1.348
H 0.160 1.544 1.226
H -0.712 2.767 0.303
S 0.346 -1.520 -2.412
H 2.837 -1.994 -1.021
H -1.774 -1.880 -0.482
H 5.453 -0.379 1.103
Si -1.733 0.544 -0.035
H -3.776 -0.120 1.196
O 3.168 -0.477 1.895
C -1.030 -1.226 -0.030
B 3.604 -0.687 0.625
H 2.214 -0.579 1.948
C 2.608 -1.037 -0.550
H -3.475 1.607 1.366
O 4.925 -0.598 0.332
C -2.994 0.628 1.337
C -0.338 1.743 0.276
C -2.535 0.881 -1.680
H -2.535 0.453 2.311
H 0.412 1.685 -0.515

Structure: C[Si](C)(C)CC(=S)OCB(O)O

23
C6H13BrOSSi
H -2.478 2.197 0.852
H 1.855 -3.419 0.860
H -0.724 -0.009 -2.391
O 0.480 -2.209 -0.088
Si -0.561 0.963 -0.118
C -1.012 -0.662 0.774
S 1.032 -1.547 2.416
H 0.186 1.503 -2.403
C 0.016 0.579 -1.847
C 0.771 1.839 0.841
H 0.994 2.807 0.389
H 1.691 1.253 0.856
Br 3.200 -1.877 -0.541
C 1.650 -2.971 -0.105
H -1.716 -1.196 0.132
H 0.471 2.008 1.876
C -2.132 1.970 -0.157
H -2.930 1.436 -0.675
H -1.973 2.916 -0.676
C 0.173 -1.505 1.033
H 0.950 0.016 -1.836
H 1.546 -3.685 -0.910
H -1.491 -0.407 1.717

Structure: C[Si](C)(C)CC(=S)OCBr

24
C7H13NOSSi
S -0.723 -0.846 -2.646
C 0.043 0.253 -1.715
H -0.307 -2.660 1.752
N -3.676 1.113 -0.926
H 2.690 0.394 1.996
O -0.358 1.537 -1.569
H 2.060 -0.975 2.911
H -0.756 0.353 2.626
H 1.833 -0.786 -1.301
C -0.019 -2.302 0.763
H -0.165 1.628 1.561
C -2.740 1.453 -1.512
H 1.804 0.909 -0.742
H -0.906 -2.312 0.128
C 1.218 -0.004 -0.859
H -1.542 3.023 -2.209
H -1.481 0.575 1.037
H 0.699 -3.009 0.345
Si 0.703 -0.592 0.883
C 2.265 -0.606 1.905
H 3.021 -1.256 1.462
C -0.539 0.604 1.587
C -1.552 1.938 -2.226
H -1.572 1.568 -3.250

Structure: C[Si](C)(C)CC(=S)OCC#N

27
C7H16O2SSi
C 0.957 3.547 0.075
C 0.459 -0.577 -1.648
H 0.870 -1.223 -2.426
O 1.467 2.971 -1.112
H -0.196 0.149 -2.133
C -1.839 -2.555 -1.210
C 0.677 -2.721 0.531
H -1.830 -1.007 1.592
H -1.427 -3.257 -1.936
O -0.130 1.583 0.756
H 1.471 -2.163 1.027
H 1.796 2.029 1.357
H -2.411 -3.130 -0.481
H 0.144 -3.285 1.297
S 0.407 0.184 2.926
C 0.849 2.540 1.189
H 1.658 4.326 0.369
C -1.320 -0.403 0.844
H -2.532 -1.899 -1.739
H -2.051 0.187 0.287
H -0.018 4.011 -0.100
H 0.872 2.262 -1.367
H 1.137 -3.434 -0.155
H 1.292 -0.041 -1.191
C -0.347 0.498 1.508
Si -0.477 -1.584 -0.385
H 0.521 2.994 2.123

Structure: C[Si](C)(C)CC(=S)OCCO